Computed isomers (isolated molecules, 298.15 K):

C5H7NOS (±0.016 eV):

isomer: enthalpy above the lowest of these (eV)
Nc1cscc1CO: 0.000
OCCc1cncs1: 0.035
CSc1coc(C)n1: 0.082
CCc1coc(S)n1: 0.126
Nc1ccc(CO)s1: 0.173
COc1cscc1N: 0.420
COCc1cncs1: 0.530
CSc1cc(C)on1: 1.048

C9H11BN2O3 (±0.03 eV):

N#C[C@](O)(CB(O)O)c1ccc(N)cc1: 0.000
Nc1ccc(CC(=O)/N=C\B(O)O)cc1: 0.163
OCCc1ccc(B(O)O)c2c[nH]nc12: 0.264
N#C[C@](N)(COc1ccccc1)B(O)O: 0.601
OB(O)[C@]1(/N=N/c2ccccc2)CCO1: 2.263

C6H12O2S2 (±0.009 eV):

CS[C@H](CC=O)C[S@](C)=O: 0.000
CS[C@H](CC=O)C[S@@](C)=O: 0.011

C7H15N2P (±0.009 eV):

CP(C)[C@H]1CN[C@@H]2N[C@@H]2C1: 0.000
CP(C)[C@H]1CN[C@H]2N[C@H]2C1: 0.027

C8H14NO3P (±0.02 eV):

CC(=O)N/C=C\C(=O)OCP(C)C: 0.000
CC(=O)NCOC(=O)/C=C/P(C)C: 0.190

C9H13NOS (±0.02 eV):

C[S@](=O)CCc1ccc(N)cc1: 0.000
CN(C)c1cccc(OCS)c1: 0.393
CN(C)C/C(O)=C/c1cccs1: 0.402

C7H10F2S2 (±0.009 eV):

C=C[C@H](S/C=C\SC)C(F)F: 0.000
C=C[C@H](S/C=C/SC)C(F)F: 0.020

C13H13FO3 (±0.012 eV):

C=CO[C@H](/C=C/c1ccc(F)cc1)C(=O)OC: 0.000
C=CO[C@H](/C=C\c1ccc(F)cc1)C(=O)OC: 0.023